## Conformers of COC(=O)C[SiH2]Cl, computed (gas phase, atoms numbered as in the SMILES, hydrogens last, ±0.4 kJ/mol)

conformer,shape,ΔE (kJ/mol)
1,C1-O2-C3-O4 -2°; O2-C3-C5-Si6 -107°; C3-C5-Si6-Cl7 57°,0.0
2,C1-O2-C3-O4 0°; O2-C3-C5-Si6 94°; C3-C5-Si6-Cl7 -178°,0.6
3,C1-O2-C3-O4 -1°; O2-C3-C5-Si6 72°; C3-C5-Si6-Cl7 172°,0.9
4,C1-O2-C3-O4 0°; O2-C3-C5-Si6 -180°; C3-C5-Si6-Cl7 180°,1.2

14
COC(=O)C[SiH2]Cl conformer 1, 0.0 kJ/mol
C 0.956 -1.122 2.031
O 1.052 -0.481 0.753
C 0.000 -0.692 -0.051
O -0.941 -1.384 0.245
C 0.127 0.070 -1.334
Si -1.056 1.517 -1.377
Cl -0.691 2.722 0.236
H 0.073 -0.775 2.560
H 1.858 -0.842 2.562
H 0.899 -2.200 1.908
H 1.146 0.421 -1.480
H -0.153 -0.591 -2.156
H -2.447 1.056 -1.299
H -0.823 2.301 -2.598

14
COC(=O)C[SiH2]Cl conformer 2, 0.6 kJ/mol
C 2.124 -0.300 -1.339
O 0.956 0.384 -0.869
C 0.624 0.104 0.402
O 1.248 -0.654 1.101
C -0.634 0.807 0.807
Si -2.119 -0.304 0.558
Cl -3.794 0.762 1.058
H 2.987 -0.024 -0.740
H 1.979 -1.375 -1.281
H 2.252 0.017 -2.367
H -0.776 1.714 0.222
H -0.572 1.055 1.865
H -2.232 -0.705 -0.851
H -2.042 -1.481 1.432

14
COC(=O)C[SiH2]Cl conformer 3, 0.9 kJ/mol
C 0.608 -1.969 1.351
O 0.157 -1.180 0.243
C 0.845 -0.038 0.055
O 1.757 0.310 0.759
C 0.288 0.737 -1.099
Si -1.363 1.506 -0.669
Cl -1.889 2.761 -2.197
H -0.043 -2.835 1.375
H 1.642 -2.269 1.203
H 0.530 -1.402 2.274
H 0.992 1.521 -1.366
H 0.135 0.077 -1.953
H -2.407 0.483 -0.540
H -1.253 2.298 0.564

14
COC(=O)C[SiH2]Cl conformer 4, 1.2 kJ/mol
C -0.154 2.693 -0.029
O 0.618 1.496 0.138
C -0.075 0.364 -0.014
O -1.257 0.334 -0.272
C 0.759 -0.869 0.167
Si -0.326 -2.372 -0.079
Cl 0.877 -4.020 0.182
H 0.541 3.509 0.129
H -0.574 2.732 -1.030
H -0.960 2.725 0.699
H 1.208 -0.864 1.162
H 1.589 -0.858 -0.541
H -1.386 -2.439 0.933
H -0.861 -2.431 -1.443